**Conformers (computed, isolated molecules, atoms numbered as in the SMILES, hydrogens last, machine-learned potential, ±0.4 kJ/mol)**

CO/C(=C/C(=O)O)C1CC1:

conformer: shape | ΔE (kJ/mol)
- 1: C1-O2-C3-C4 0°; C3-C4-C5-O6 -1°; C4-C5-O7-H15 180°; O2-C3-C8-C9 -32° | 0.0
- 2: C1-O2-C3-C4 0°; C3-C4-C5-O6 -179°; C4-C5-O7-H15 180°; O2-C3-C8-C9 -36° | 8.8
- 3: C1-O2-C3-C4 0°; C3-C4-C5-O6 0°; C4-C5-O7-H15 -180°; O2-C3-C8-C9 143° | 20.0
- 4: C1-O2-C3-C4 -138°; C3-C4-C5-O6 -8°; C4-C5-O7-H15 179°; O2-C3-C8-C9 42° | 32.7
- 5: C1-O2-C3-C4 -138°; C3-C4-C5-O6 169°; C4-C5-O7-H15 -179°; O2-C3-C8-C9 44° | 39.6

CO/C(=C\C(=O)O)C1CC1:

- 1: C1-O2-C3-C4 -150°; C3-C4-C5-O6 177°; C4-C5-O7-H15 -1°; O2-C3-C8-C9 -92° | 0.0
- 2: C1-O2-C3-C4 -160°; C3-C4-C5-O6 179°; C4-C5-O7-H15 0°; O2-C3-C8-C9 148° | 0.7
- 3: C1-O2-C3-C4 -172°; C3-C4-C5-O6 -176°; C4-C5-O7-H15 179°; O2-C3-C8-C9 -87° | 6.2